## Reaction enthalpies from bond strengths, calculated (gas phase, 298.15 K, bond dissociation enthalpies in kcal/mol, machine-learned potential, ±0.6 kcal/mol)

COc1ccc(C2CCC2)cc1 ((4-methoxyphenyl)cyclobutane) + Br (hydrogen bromide) → CBr (bromomethane) + Oc1ccc(C2CCC2)cc1: ΔH -5.6 kcal/mol
  broken: C-O in COc1ccc(C2CCC2)cc1 ((4-methoxyphenyl)cyclobutane) 63.3, Br-H in Br (hydrogen bromide) 87.2
  formed: C-Br in CBr (bromomethane) 70.2, O-H in Oc1ccc(C2CCC2)cc1 85.9